# Proton affinities, calculated (isolated molecules, 298.15 K, machine-learned potential, ±0.02 eV)

## N#CCC(O)Cl

ion formed	atom	proton affinity (eV)
[NH+]#CCC(O)Cl	N	8.177
N#CCC([OH2+])Cl	O	7.269

## C#Cc1ccnnc1C=O

ion formed	atom	proton affinity (eV)
C#Cc1ccn[nH+]c1C=O	N	9.334
C#Cc1cc[nH+]nc1C=O	N	9.264
C#Cc1ccnnc1C=[OH+]	O	8.511